Calculated effects of one substituent (gas phase, 298.15 K, ±0.5 kcal/mol):

Bond dissociation enthalpy:

| substituent | molecule | product | bond dissociation enthalpy (kcal/mol) |
| --- | --- | --- | --- |
| tert-butyl | CC(=O)CCC(=O)OC(C)CC(C)(C)C | C[C](CC(C)(C)C)OC(=O)CCC(C)=O + [H] | 97.8 |
| benzyl | CC(=O)CCC(=O)OC(C)CCc1ccccc1 | C[C](CCc1ccccc1)OC(=O)CCC(C)=O + [H] | 98.4 |
| H | CC(=O)CCC(=O)OC(C)C | C[C](C)OC(=O)CCC(C)=O + [H] | 99.3 |
| fluoro | CC(=O)CCC(=O)OC(C)CF | C[C](CF)OC(=O)CCC(C)=O + [H] | 99.7 |
| 2-oxopropyl | CC(=O)CCC(=O)OC(C)CCC(C)=O | C[C](CCC(C)=O)OC(=O)CCC(C)=O + [H] | 99.7 |
| 2-thienyl | CC(=O)CCC(=O)OC(C)Cc1cccs1 | C[C](Cc1cccs1)OC(=O)CCC(C)=O + [H] | 100.1 |
| hydroxymethyl | CC(=O)CCC(=O)OC(C)CCO | C[C](CCO)OC(=O)CCC(C)=O + [H] | 100.2 |

Proton affinity:

| substituent | molecule | product | proton affinity (kcal/mol) |
| --- | --- | --- | --- |
| trifluoromethyl | Fc1cc(C(F)(F)F)no1 | Fc1cc(C(F)(F)F)[nH+]o1 | 187.1 |
| fluoro | Fc1cc(F)on1 | Fc1cc(F)o[nH+]1 | 188.8 |
| formyl | O=Cc1cc(F)on1 | O=Cc1cc(F)o[nH+]1 | 190.2 |
| chloro | Fc1cc(Cl)no1 | Fc1cc(Cl)[nH+]o1 | 192.9 |
| carbamoyl | NC(=O)c1cc(F)on1 | NC(=O)c1cc(F)o[nH+]1 | 194.6 |
| H | Fc1ccno1 | Fc1cc[nH+]o1 | 196.2 |
| hydroxy | Oc1cc(F)on1 | Oc1cc(F)o[nH+]1 | 197.9 |
| mercapto | Fc1cc(S)no1 | Fc1cc(S)[nH+]o1 | 198.5 |
| methoxy | COc1cc(F)on1 | COc1cc(F)o[nH+]1 | 202.9 |
| methylthio | CSc1cc(F)on1 | CSc1cc(F)o[nH+]1 | 203.0 |
| isopropyl | CC(C)c1cc(F)on1 | CC(C)c1cc(F)o[nH+]1 | 205.4 |
| aminomethyl | NCc1cc(F)on1 | NCc1cc(F)o[nH+]1 | 209.1 |
| dimethylamino | CN(C)c1cc(F)on1 | CN(C)c1cc(F)o[nH+]1 | 215.6 |

| substituent | molecule | product | proton affinity (kcal/mol) |
| --- | --- | --- | --- |
| cyano | N#CCNC(=O)OCBr | N#CCNC(=O)[OH+]CBr | 166.6 |
| chloro | O=C(NCCl)OCBr | O=C(NCCl)[OH+]CBr | 166.9 |
| bromo | O=C(NCBr)OCBr | O=C(NCBr)[OH+]CBr | 167.0 |
| trifluoromethyl | O=C(NCC(F)(F)F)OCBr | O=C(NCC(F)(F)F)[OH+]CBr | 168.8 |
| fluoro | O=C(NCF)OCBr | O=C(NCF)[OH+]CBr | 169.1 |
| ethynyl | C#CCNC(=O)OCBr | C#CCNC(=O)[OH+]CBr | 172.3 |
| H | CNC(=O)OCBr | CNC(=O)[OH+]CBr | 176.2 |
| mercapto | O=C(NCS)OCBr | O=C(NCS)[OH+]CBr | 176.9 |
| hydroxy | O=C(NCO)OCBr | O=C(NCO)[OH+]CBr | 178.0 |
| phenyl | O=C(NCc1ccccc1)OCBr | O=C(NCc1ccccc1)[OH+]CBr | 183.7 |
| benzyl | O=C(NCCc1ccccc1)OCBr | O=C(NCCc1ccccc1)[OH+]CBr | 186.2 |